## Bond lengths and angles of NC(=O)[C@H](Br)CO, calculated (gas phase, atoms numbered as in the SMILES, hydrogens last)

bond: length (Å)
N1-C2: 1.348
C2=O3: 1.221
C2-C4: 1.525
C4-Br5: 1.952
C4-C6: 1.523
C6-O7: 1.405
N1-H8: 1.004
N1-H9: 1.003
C4-H10: 1.088
C6-H11: 1.087
C6-H12: 1.093
O7-H13: 0.965

angle: value (degrees)
N1-C2-O3: 122.9
N1-C2-C4: 117.1
O3-C2-C4: 119.9
C2-C4-Br5: 111.7
C2-C4-C6: 111.7
Br5-C4-C6: 109.0
C4-C6-O7: 110.5